# Bonds broken and formed, calculated (gas phase, 298.15 K, bond dissociation enthalpies in kJ/mol, ±2 kJ/mol)

CSCCN + methane (C) → ethane (CC) + NCCS; broken C-S in CSCCN 306.6, C-H in methane (C) 438.0; formed C-C in ethane (CC) 376.5, S-H in NCCS 364.1; ΔH 744.6 - 740.6 = 4.0 kJ/mol

BrC1CNCCO1 + chloromethane (CCl) → CN1CCOC(Br)C1 + hydrogen chloride (Cl); broken N-H in BrC1CNCCO1 406.8, C-Cl in chloromethane (CCl) 349.7; formed N-C in CN1CCOC(Br)C1 339.6, H-Cl in hydrogen chloride (Cl) 431.1; ΔH 756.5 - 770.7 = -14.2 kJ/mol

COc1csc(O)n1 + hydrogen bromide (Br) → bromomethane (CBr) + Oc1csc(O)n1; broken C-O in COc1csc(O)n1 237.7, Br-H in hydrogen bromide (Br) 364.7; formed C-Br in bromomethane (CBr) 293.5, O-H in Oc1csc(O)n1 335.5; ΔH 602.4 - 629.0 = -26.6 kJ/mol

NCCC=CCC1CC1 + chloromethane (CCl) → CC=CCCN + chloromethylcyclopropane (ClCC1CC1); broken C-C in NCCC=CCC1CC1 410.9, C-Cl in chloromethane (CCl) 349.7; formed C-C in CC=CCCN 424.9, C-Cl in chloromethylcyclopropane (ClCC1CC1) 344.1; ΔH 760.6 - 769.0 = -8.4 kJ/mol